Computed positions (bohr), relaxed positions (bohr), forces (hartree/bohr, ±0.00018) and work on the way back, half of force times distance (hartree), a distorted molecule. Atoms in the order of the SMILES, hydrogens last

C#CCOCOCOc1ccccc1

atom	x (bohr)	y (bohr)	z (bohr)	x0 (bohr)	y0 (bohr)	z0 (bohr)	Fx (hartree/bohr)	Fy (hartree/bohr)	Fz (hartree/bohr)	work (hartree)
C1	6.427	6.314	4.613	6.464	6.289	4.595	0.0011	0.0196	0.0024	-0.0002
C2	6.579	4.244	3.770	6.481	4.111	3.932	-0.0016	-0.0819	-0.0396	0.0023
C3	6.581	1.491	2.747	6.464	1.465	3.109	-0.0473	0.0389	0.1813	0.0351
O4	4.169	0.171	3.916	4.258	0.155	3.900	0.0581	0.0293	-0.0072	0.0024
C5	2.035	1.201	2.988	2.054	1.039	2.744	0.1131	-0.0441	-0.1047	0.0174
O6	2.208	0.500	0.065	2.000	0.507	0.135	-0.0329	0.0168	0.0492	0.0052
C7	1.680	-1.951	-0.290	1.627	-2.062	-0.390	-0.0120	-0.0500	-0.0817	0.0072
O8	-0.957	-3.031	-0.038	-0.813	-2.897	0.228	0.0830	-0.0118	0.0803	0.0159
C9	-2.864	-2.027	-1.084	-2.758	-2.171	-1.325	-0.0424	0.0384	-0.1142	0.0087
C10	-2.527	-0.303	-3.304	-2.549	-0.338	-3.197	-0.0321	-0.0019	0.0432	0.0027
C11	-4.588	0.421	-4.742	-4.651	0.218	-4.683	-0.0586	-0.1060	0.0709	0.0147
C12	-6.979	-1.076	-4.301	-6.939	-1.005	-4.299	0.0084	0.0456	-0.0346	0.0018
C13	-7.185	-2.891	-2.402	-7.127	-2.814	-2.396	0.0885	0.0947	-0.0533	0.0061
C14	-5.153	-3.318	-0.948	-5.048	-3.404	-0.915	0.0301	-0.0580	0.0831	0.0054
H15	6.431	8.233	4.999	6.463	8.206	5.189	-0.0015	0.0203	0.0101	0.0007
H16	6.642	1.329	0.941	6.651	1.383	1.057	0.0005	-0.0109	-0.1164	-0.0070
H17	7.979	0.528	3.841	8.046	0.463	3.953	0.0129	-0.0085	-0.0056	0.0004
H18	0.695	0.250	3.715	0.499	0.102	3.711	-0.1086	-0.0587	0.0506	0.0149
H19	1.933	3.047	2.765	1.900	3.085	2.893	-0.0057	0.0890	0.0042	0.0021
H20	2.882	-3.406	0.731	2.891	-3.229	0.738	-0.0181	0.0225	-0.0076	0.0019
H21	1.751	-2.172	-2.505	1.991	-2.298	-2.402	0.0167	-0.0018	0.0403	0.0042
H22	-0.887	0.812	-3.517	-0.807	0.686	-3.470	0.0212	0.0034	0.0004	0.0006
H23	-4.447	1.652	-6.166	-4.486	1.644	-6.137	0.0035	0.0467	-0.0514	-0.0010
H24	-8.744	-0.686	-5.520	-8.558	-0.551	-5.453	0.0337	-0.0044	0.0199	0.0035
H25	-8.772	-3.729	-2.358	-8.897	-3.780	-2.073	-0.1106	-0.0689	0.0146	0.0107
H26	-5.198	-5.003	0.567	-5.154	-4.813	0.558	0.0009	0.0415	-0.0345	0.0041

Sum of the work: 0.1597 hartree. Energy above the relaxed shape: 0.1647 hartree